Isomers (computed, isolated molecules, 298.15 K)

C10H10N2O3 (±3 kJ/mol)

| isomer | ΔH relative to the lowest isomer listed (kJ/mol) |
| --- | --- |
| NC(=O)CC(=O)/C=C(\O)c1ccncc1 | 0 |
| O=C(O)CCC(=O)/N=C/c1ccncc1 | 20 |
| NC(=O)CC(=O)/N=C/Oc1ccccc1 | 29 |
| CC(=O)OCC(=O)/N=C/c1ccncc1 | 67 |
| COC(=O)CC(=O)/N=C/c1ccncc1 | 78 |
| C/C=N/C(=O)Cc1ccc([N+](=O)[O-])cc1 | 321 |

C14H21NS2 (±1.1 kJ/mol)

| isomer | ΔH relative to the lowest isomer listed (kJ/mol) |
| --- | --- |
| C#C[C@@]12CNCC[C@H]3SC[C@]31CCCCCS2 | 0 |
| C#C[C@@]12CNCC[C@@H]3SC[C@@]31CCCCCS2 | 6 |
| C#C[C@@]12CNCC[C@@H]3SC[C@]31CCCCCS2 | 6 |
| C#C[C@@]12CNCC[C@H]3SC[C@@]31CCCCCS2 | 48 |